**Calculated enthalpies of homolysis (gas phase, 298.15 K, machine-learned potential, ±2 kJ/mol)**

CCc1occc1F

bond	radicals formed	enthalpy of homolysis (kJ/mol)
C-F	CCc1[c]cco1 + fluorine atom, [F]	533
C-H	CCc1oc[c]c1F + hydrogen atom, [H]	507
C-H	CCc1o[c]cc1F + hydrogen atom, [H]	500
C-C	ethyl radical, [CH2]C + Fc1[c]occ1	478
C-H	[CH2]Cc1occc1F + hydrogen atom, [H]	428
C-H	C[CH]c1occc1F + hydrogen atom, [H]	352
C-C	methyl radical, [CH3] + [CH2]c1occc1F	311

CC(C)C(C)CC(C)(C)C

bond	radicals formed	enthalpy of homolysis (kJ/mol)
C-H	[CH2]C(C)(C)CC(C)C(C)C + hydrogen atom, [H]	426
C-H	[CH2]C(C)C(C)CC(C)(C)C + hydrogen atom, [H]	423
C-H	[CH2]C(CC(C)(C)C)C(C)C + hydrogen atom, [H]	420
C-H	CC(C)C(C)[CH]C(C)(C)C + hydrogen atom, [H]	406
C-H	C[C](C)C(C)CC(C)(C)C + hydrogen atom, [H]	404
C-H	C[C](CC(C)(C)C)C(C)C + hydrogen atom, [H]	394
C-C	methyl radical, [CH3] + C[CH]C(C)CC(C)(C)C	365
C-C	C[C](C)CC(C)C(C)C + methyl radical, [CH3]	355
C-C	CC(C)[CH]CC(C)(C)C + methyl radical, [CH3]	354
C-C	C[CH]C(C)C + [CH2]C(C)(C)C	354
C-C	[CH2]C(C)C(C)C + tert-butyl radical, C[C](C)C	350
C-C	isopropyl radical, C[CH]C + C[CH]CC(C)(C)C	345